Reaction thermochemistry (computed, gas phase, 298.15 K, from a machine-learned potential, ±3 kJ/mol):

| reaction | heat of reaction (kJ/mol) |
| --- | --- |
| CC(=O)Nc1cc(C(=O)O)n[nH]1 + nitric acid, O[N+](=O)[O-] = CC(=O)Nc1[nH]nc(C(=O)O)c1[N+](=O)[O-] + water, O | -104.4 |
| CC(=O)Nc1cc(C(=O)O)n[nH]1 + chlorine, ClCl = O=C(CCl)Nc1cc(C(=O)O)n[nH]1 + hydrogen chloride, Cl | -107.8 |
| CC(=O)Nc1cc(C(=O)O)n[nH]1 + chlorine, ClCl = CC(=O)Nc1[nH]nc(C(=O)O)c1Cl + hydrogen chloride, Cl | -99.3 |
| CC(=O)Nc1cc(C(=O)O)n[nH]1 + water, O = acetic acid, CC(=O)O + Nc1cc(C(=O)O)n[nH]1 | 22.7 |
| CC(=O)Nc1cc(C(=O)O)n[nH]1 + methane, C = ethane, CC + O=CNc1cc(C(=O)O)n[nH]1 | 40.8 |
| CC(=O)Nc1cc(C(=O)O)n[nH]1 + methanol, CO = COC(=O)c1cc(NC(C)=O)[nH]n1 + water, O | -14.7 |
| CC(=O)Nc1cc(C(=O)O)n[nH]1 + methylamine, CN = CNC(=O)c1cc(NC(C)=O)[nH]n1 + water, O | -40.0 |
| CC(=O)Nc1cc(C(=O)O)n[nH]1 = CC(=O)Nc1ccn[nH]1 + carbon dioxide, O=C=O | -15.9 |
| CC(=O)Nc1cc(C(N)=O)[nH]n1 + water, O = acetic acid, CC(=O)O + NC(=O)c1cc(N)n[nH]1 | 16.8 |
| CC(=O)Nc1cc(C(N)=O)[nH]n1 + chlorine, ClCl = CC(=O)Nc1n[nH]c(C(N)=O)c1Cl + hydrogen chloride, Cl | -96.6 |
| CC(=O)Nc1cc(C(N)=O)[nH]n1 + water, O = CC(=O)Nc1cc(C(=O)O)[nH]n1 + ammonia, N | 11.6 |
| CC(=O)Nc1cc(C(N)=O)[nH]n1 + chlorine, ClCl = NC(=O)c1cc(NC(=O)CCl)n[nH]1 + hydrogen chloride, Cl | -110.3 |
| CC(=O)Nc1cc(C(N)=O)[nH]n1 + methane, C = CC(=O)Nc1cc(C)[nH]n1 + formamide, NC=O | 41.0 |
| CC(=O)Nc1cc(C(N)=O)[nH]n1 + nitric acid, O[N+](=O)[O-] = CC(=O)Nc1n[nH]c(C(N)=O)c1[N+](=O)[O-] + water, O | -109.2 |
| CC(=O)Nc1cc(C(N)=O)n[nH]1 + water, O = acetic acid, CC(=O)O + NC(=O)c1cc(N)[nH]n1 | 23.4 |
| CC(=O)Nc1cc(C(N)=O)n[nH]1 + methane, C = ethane, CC + NC(=O)c1cc(NC=O)[nH]n1 | 40.0 |
| CC(=O)Nc1cc(C(N)=O)n[nH]1 + chlorine, ClCl = NC(=O)c1cc(NC(=O)CCl)[nH]n1 + hydrogen chloride, Cl | -108.7 |
| CC(=O)Nc1cc(C(N)=O)n[nH]1 + chlorine, ClCl = CC(=O)Nc1[nH]nc(C(N)=O)c1Cl + hydrogen chloride, Cl | -104.4 |
| CC(=O)Nc1cc(C(N)=O)n[nH]1 + water, O = CC(=O)Nc1cc(C(=O)O)n[nH]1 + ammonia, N | 16.3 |
| CC(=O)Nc1cc(C(N)=O)n[nH]1 + nitric acid, O[N+](=O)[O-] = CC(=O)Nc1[nH]nc(C(N)=O)c1[N+](=O)[O-] + water, O | -107.4 |
| CC(=O)Nc1cc(C2CC2)n[nH]1 + chlorine, ClCl = CC(=O)Nc1cc(C2CC2Cl)n[nH]1 + hydrogen chloride, Cl | -113.2 |
| CC(=O)Nc1cc(C2CC2)n[nH]1 + chlorine, ClCl = CC(=O)Nc1[nH]nc(C2CC2)c1Cl + hydrogen chloride, Cl | -117.1 |
| CC(=O)Nc1cc(C2CC2)n[nH]1 + hydrogen, [H][H] = CCCc1cc(NC(C)=O)[nH]n1 | -148.5 |
| CC(=O)Nc1cc(C2CC2)n[nH]1 + methane, C = ethane, CC + O=CNc1cc(C2CC2)n[nH]1 | 38.9 |
| CC(=O)Nc1cc(C2CC2)n[nH]1 + water, O = acetic acid, CC(=O)O + Nc1cc(C2CC2)n[nH]1 | 22.9 |
| CC(=O)Nc1cc(C2CC2)n[nH]1 + hydrogen, [H][H] = CC(=O)Nc1cc(C(C)C)n[nH]1 | -154.3 |
| CC(=O)Nc1cc(C2CC2)n[nH]1 + chlorine, ClCl = CC(=O)Nc1cc(C2(Cl)CC2)n[nH]1 + hydrogen chloride, Cl | -122.0 |
| CC(=O)Nc1cc(C2CC2)n[nH]1 + nitric acid, O[N+](=O)[O-] = CC(=O)Nc1[nH]nc(C2CC2)c1[N+](=O)[O-] + water, O | -144.6 |
| CC(=O)Nc1cc(CO)n[nH]1 + chlorine, ClCl = CC(=O)Nc1cc(C(O)Cl)n[nH]1 + hydrogen chloride, Cl | -140.5 |
| CC(=O)Nc1cc(CO)n[nH]1 + methane, C = ethane, CC + O=CNc1cc(CO)n[nH]1 | 39.6 |
| CC(=O)Nc1cc(CO)n[nH]1 + chlorine, ClCl = O=C(CCl)Nc1cc(CO)n[nH]1 + hydrogen chloride, Cl | -109.5 |
| CC(=O)Nc1cc(CO)n[nH]1 + water, O = acetic acid, CC(=O)O + Nc1cc(CO)n[nH]1 | 21.9 |
| CC(=O)Nc1cc(CO)n[nH]1 + nitric acid, O[N+](=O)[O-] = CC(=O)Nc1[nH]nc(CO)c1[N+](=O)[O-] + water, O | -145.9 |
| CC(=O)Nc1cc(CO)n[nH]1 = CC(=O)Nc1cc(C=O)n[nH]1 + hydrogen, [H][H] | 61.5 |
| CC(=O)Nc1cc(CO)n[nH]1 + chlorine, ClCl = CC(=O)Nc1[nH]nc(CO)c1Cl + hydrogen chloride, Cl | -114.5 |
| CC(=O)Nc1cc(Cc2ccccc2)n[nH]1 + chlorine, ClCl = CC(=O)Nc1cc(Cc2ccc(Cl)cc2)n[nH]1 + hydrogen chloride, Cl | -124.1 |
| CC(=O)Nc1cc(Cc2ccccc2)n[nH]1 + chlorine, ClCl = CC(=O)Nc1cc(Cc2ccccc2Cl)n[nH]1 + hydrogen chloride, Cl | -125.6 |
| CC(=O)Nc1cc(Cc2ccccc2)n[nH]1 + chlorine, ClCl = CC(=O)Nc1cc(C(Cl)c2ccccc2)n[nH]1 + hydrogen chloride, Cl | -116.3 |
| CC(=O)Nc1cc(Cc2ccccc2)n[nH]1 + chlorine, ClCl = O=C(CCl)Nc1cc(Cc2ccccc2)n[nH]1 + hydrogen chloride, Cl | -109.8 |
| CC(=O)Nc1cc(Cc2ccccc2)n[nH]1 + nitric acid, O[N+](=O)[O-] = CC(=O)Nc1cc(Cc2ccccc2[N+](=O)[O-])n[nH]1 + water, O | -121.6 |
| CC(=O)Nc1cc(Cc2ccccc2)n[nH]1 + nitric acid, O[N+](=O)[O-] = CC(=O)Nc1cc(Cc2cccc([N+](=O)[O-])c2)n[nH]1 + water, O | -130.5 |
| CC(=O)Nc1cc(Cc2ccccc2)n[nH]1 + water, O = acetic acid, CC(=O)O + Nc1cc(Cc2ccccc2)n[nH]1 | 22.6 |